## Conformers (computed, gas phase, atoms numbered as in the SMILES, hydrogens last, machine-learned potential, ±0.004 eV)

### C#CC[SiH2]N

conformer: shape | relative energy (eV)
- 1: C2-C3-Si4-N5 55°; C3-Si4-N5-H11 -54° | 0.000
- 2: C2-C3-Si4-N5 57°; C3-Si4-N5-H11 -63° | 0.004
- 3: C2-C3-Si4-N5 -180°; C3-Si4-N5-H11 -78° | 0.022

### C#C[SiH2]CC(C)=O

- 1: C2-Si3-C4-C5 62°; Si3-C4-C5-C6 -97° | 0.000
- 2: C2-Si3-C4-C5 -175°; Si3-C4-C5-C6 93° | 0.024
- 3: C2-Si3-C4-C5 57°; Si3-C4-C5-C6 83° | 0.041
- 4: C2-Si3-C4-C5 -180°; Si3-C4-C5-C6 180° | 0.043

### C#C[SiH2]CC(C)C

- 1: C2-Si3-C4-C5 -47°; Si3-C4-C5-C6 -61° | 0.000
- 2: C2-Si3-C4-C5 169°; Si3-C4-C5-C6 61° | 0.018
- 3: C2-Si3-C4-C5 -81°; Si3-C4-C5-C6 -175° | 0.022
- 4: C2-Si3-C4-C5 180°; Si3-C4-C5-C6 62° | 0.049
- 5: C2-Si3-C4-C5 -71°; Si3-C4-C5-C6 62° | 0.055

### C#C[SiH2]COC(F)(F)F

- 1: C2-Si3-C4-O5 180°; Si3-C4-O5-C6 180°; C4-O5-C6-F7 60° | 0.000
- 2: C2-Si3-C4-O5 -65°; Si3-C4-O5-C6 180°; C4-O5-C6-F7 180° | 0.016
- 3: C2-Si3-C4-O5 161°; Si3-C4-O5-C6 66°; C4-O5-C6-F7 56° | 0.054
- 4: C2-Si3-C4-O5 -46°; Si3-C4-O5-C6 -68°; C4-O5-C6-F7 -54° | 0.084
- 5: C2-Si3-C4-O5 -89°; Si3-C4-O5-C6 66°; C4-O5-C6-F7 54° | 0.096

### C#C[SiH2]CSC

- 1: C2-Si3-C4-S5 175°; Si3-C4-S5-C6 -82° | 0.000
- 2: C2-Si3-C4-S5 180°; Si3-C4-S5-C6 -180° | 0.001
- 3: C2-Si3-C4-S5 67°; Si3-C4-S5-C6 -180° | 0.015
- 4: C2-Si3-C4-S5 -63°; Si3-C4-S5-C6 88° | 0.022
- 5: C2-Si3-C4-S5 68°; Si3-C4-S5-C6 79° | 0.026

### C#C[SiH2]Cc1ccc(C)cc1

- 1: C2-Si3-C4-C5 180°; Si3-C4-C5-C6 89° | 0.000
- 2: C2-Si3-C4-C5 64°; Si3-C4-C5-C6 89° | 0.003